# Bond dissociation enthalpy by substituent (computed, isolated molecules, 298.15 K, from a machine-learned potential, ±0.6 kcal/mol)

substituent: molecule; product; bond dissociation enthalpy (kcal/mol)
4-(trifluoromethyl)phenyl: COP(OC)OCc1ccc(C(F)(F)F)cc1; C[O] + CO[P]OCc1ccc(C(F)(F)F)cc1; 95.9
acetyl: COP(OC)OCC(C)=O; C[O] + CO[P]OCC(C)=O; 96.0
propynyl: CC#CCOP(OC)OC; CC#CCO[P]OC + C[O]; 95.2
amino: COP(OC)OCN; C[O] + CO[P]OCN; 93.8
formyl: COP(OC)OCC=O; C[O] + CO[P]OCC=O; 95.9
acetamido: COP(OC)OCNC(C)=O; C[O] + CO[P]OCNC(C)=O; 96.3
phenoxy: COP(OC)OCOc1ccccc1; C[O] + CO[P]OCOc1ccccc1; 95.5
2-hydroxyethyl: COP(OC)OCCCO; C[O] + CO[P]OCCCO; 93.7
carboxy: COP(OC)OCC(=O)O; C[O] + CO[P]OCC(=O)O; 95.8
bromo: COP(OC)OCBr; C[O] + CO[P]OCBr; 95.5
chloro: COP(OC)OCCl; C[O] + CO[P]OCCl; 95.6
methylthio: COP(OC)OCSC; C[O] + CO[P]OCSC; 94.9